**Enthalpies of isomers (computed, gas phase, 298.15 K, ±0.2 kcal/mol)**

C6H11O2P

isomer	relative enthalpy (kcal/mol)
C/C(=C/P(C)C)C(=O)O	1.1
C/C(=C\P(C)C)C(=O)O	0.0

C3H4O4S

isomer	relative enthalpy (kcal/mol)
C#CCOS(=O)(=O)O	67.9
O=C(O)CC(=O)OS	18.9
CS(=O)(=O)C(=O)C=O	55.8
C[S@](=O)C(=O)C(=O)O	40.7
O=C(O)C(S)C(=O)O	0.0

C7H13NO2

isomer	relative enthalpy (kcal/mol)
C=C(C)C/C(=N\CO)OC	0.0
C=C(C)C/C(=N/CO)OC	4.0

C15H13FO2

isomer	relative enthalpy (kcal/mol)
C=CO[C@H](/C=C\c1ccco1)c1ccc(F)cc1	1.1
C=CO[C@H](/C=C/c1ccco1)c1ccc(F)cc1	0.0